Conformers, calculated (isolated molecules, atoms numbered as in the SMILES, hydrogens last, machine-learned potential, ±0.1 kcal/mol):

**C=C/C=C(/C(=O)CF)c1ccc(N)cc1**

conformer: shape | relative energy (kcal/mol)
1: C1-C2-C3-C4 -180°; C3-C4-C5-O6 -1°; C4-C5-C7-F8 -179°; C3-C4-C9-C10 90°; C11-C12-N13-H24 -25° | 0.00
2: C1-C2-C3-C4 177°; C3-C4-C5-O6 -164°; C4-C5-C7-F8 45°; C3-C4-C9-C10 125°; C11-C12-N13-H24 27° | 0.12
3: C1-C2-C3-C4 177°; C3-C4-C5-O6 -27°; C4-C5-C7-F8 -39°; C3-C4-C9-C10 -58°; C11-C12-N13-H24 -25° | 0.47
4: C1-C2-C3-C4 176°; C3-C4-C5-O6 -178°; C4-C5-C7-F8 179°; C3-C4-C9-C10 -53°; C11-C12-N13-H24 -26° | 0.68

**COC(=O)/C=C/c1cc2ccc(OC)cc2cn1**

1: C1-O2-C3-O4 0°; O2-C3-C5-C6 -180°; C5-C6-C7-C8 -180°; C11-C12-O13-C14 180° | 0.00
2: C1-O2-C3-O4 0°; O2-C3-C5-C6 0°; C5-C6-C7-C8 180°; C11-C12-O13-C14 -180° | 0.79
3: C1-O2-C3-O4 0°; O2-C3-C5-C6 180°; C5-C6-C7-C8 180°; C11-C12-O13-C14 0° | 1.74
4: C1-O2-C3-O4 0°; O2-C3-C5-C6 -179°; C5-C6-C7-C8 7°; C11-C12-O13-C14 179° | 1.93